## Enthalpies of isomers (computed, isolated molecules, 298.15 K, machine-learned potential, ±0.011 eV)

### C6H9F4N3O2

| isomer | enthalpy above the lowest of these (eV) |
| --- | --- |
| N[C@H]1OCCN1/C(F)=N/OCC(F)(F)F | 0.000 |
| N[C@H]1OCCN1/C(F)=N\OCC(F)(F)F | 0.020 |

### C7H12ClN3O3S

| isomer | enthalpy above the lowest of these (eV) |
| --- | --- |
| C[C@H](c1cc(Cl)n[nH]1)[C@H](O)CS(N)(=O)=O | 0.000 |
| C[C@H](c1cc(Cl)n[nH]1)[C@@H](O)CS(N)(=O)=O | 0.004 |

### C7H5F5N4OS

| isomer | enthalpy above the lowest of these (eV) |
| --- | --- |
| O/N=C/c1cnnnc1S[C@H](C(F)F)C(F)(F)F | 0.000 |
| O/N=C\c1cnnnc1S[C@H](C(F)F)C(F)(F)F | 0.079 |

### C12H18N2O2S

| isomer | enthalpy above the lowest of these (eV) |
| --- | --- |
| CC(=O)NC#C[C@H]1CC[C@H](N)[C@@H](C(C)=O)[C@@H]1S | 0.000 |
| CC(=O)NC#C[C@H]1CC[C@H](N)[C@H](C(C)=O)[C@H]1S | 0.018 |
| CC(=O)NC#C[C@H]1CC[C@H](N)[C@H](C(C)=O)[C@@H]1S | 0.086 |
| CC(=O)NC#C[C@H]1CC[C@H](N)[C@@H](C(C)=O)[C@H]1S | 0.135 |